**Calculated heats of reaction (gas phase, 298.15 K, from a machine-learned potential, ±4 kJ/mol)**

reaction	type	reaction enthalpy (kJ/mol)	ΔG (kJ/mol)
NC(=O)c1cccc(S(=O)(=O)NCOC(=O)CCl)c1 + Cl ⇌ CC(=O)OCNS(=O)(=O)c1cccc(C(N)=O)c1 + ClCl	reverse of the chlorination of a saturated carbon	96.6	89.6
CC(=O)OCNS(=O)(=O)c1cccc(C(N)=O)c1Cl + Cl ⇌ CC(=O)OCNS(=O)(=O)c1cccc(C(N)=O)c1 + ClCl	reverse of the chlorination of the aromatic ring	84.0	82.6
CC(=O)OC(Cl)NS(=O)(=O)c1cccc(C(N)=O)c1 + Cl ⇌ CC(=O)OCNS(=O)(=O)c1cccc(C(N)=O)c1 + ClCl	reverse of the chlorination of a saturated carbon	104.0	101.5
CC(=O)OCNS(=O)(=O)c1cccc(C(N)=O)c1[N+](=O)[O-] + O ⇌ CC(=O)OCNS(=O)(=O)c1cccc(C(N)=O)c1 + O[N+](=O)[O-]	reverse of the nitration of the aromatic ring with nitric acid	82.7	73.9
CC(=O)OCNS(=O)(=O)c1cc(C(N)=O)ccc1Cl + Cl ⇌ CC(=O)OCNS(=O)(=O)c1cccc(C(N)=O)c1 + ClCl	reverse of the chlorination of the aromatic ring	109.8	105.9
CC(=O)O + NC(=O)c1cccc(S(=O)(=O)NCO)c1 ⇌ CC(=O)OCNS(=O)(=O)c1cccc(C(N)=O)c1 + O	reverse of the hydrolysis of the C(=O)-O bond	-19.3	-10.1
CC + NC(=O)c1cccc(S(=O)(=O)NCOC=O)c1 ⇌ CC(=O)OCNS(=O)(=O)c1cccc(C(N)=O)c1 + C	reverse of the exchange of groups with methane	-50.4	-47.7
CC(=O)OCNS(=O)(=O)c1cccc(C(=O)O)c1 + N ⇌ CC(=O)OCNS(=O)(=O)c1cccc(C(N)=O)c1 + O	reverse of the hydrolysis of the C(=O)-N bond	-16.9	-16.5
CC(=O)OCNS(=O)(=O)c1cc(Cl)cc([N+](=O)[O-])c1 + O ⇌ CC(=O)OCNS(=O)(=O)c1cccc(Cl)c1 + O[N+](=O)[O-]	reverse of the nitration of the aromatic ring with nitric acid	111.9	105.6
CC(=O)O + O=S(=O)(NCO)c1cccc(Cl)c1 ⇌ CC(=O)OCNS(=O)(=O)c1cccc(Cl)c1 + O	reverse of the hydrolysis of the C(=O)-O bond	-17.3	-8.2
CC(=O)OC(Cl)NS(=O)(=O)c1cccc(Cl)c1 + Cl ⇌ CC(=O)OCNS(=O)(=O)c1cccc(Cl)c1 + ClCl	reverse of the chlorination of a saturated carbon	104.8	102.7
CC(=O)OCNS(=O)(=O)c1ccc([N+](=O)[O-])c(Cl)c1 + O ⇌ CC(=O)OCNS(=O)(=O)c1cccc(Cl)c1 + O[N+](=O)[O-]	reverse of the nitration of the aromatic ring with nitric acid	90.4	84.1
CC(=O)OCNS(=O)(=O)c1ccc(Cl)c(Cl)c1 + Cl ⇌ CC(=O)OCNS(=O)(=O)c1cccc(Cl)c1 + ClCl	reverse of the chlorination of the aromatic ring	99.4	97.7
O=C(CCl)OCNS(=O)(=O)c1cccc(Cl)c1 + Cl ⇌ CC(=O)OCNS(=O)(=O)c1cccc(Cl)c1 + ClCl	reverse of the chlorination of a saturated carbon	84.4	80.5
CC + O=COCNS(=O)(=O)c1cccc(Cl)c1 ⇌ CC(=O)OCNS(=O)(=O)c1cccc(Cl)c1 + C	reverse of the exchange of groups with methane	-57.7	-53.6
CC(=O)OCNS(=O)(=O)c1cc(Cl)cc(Cl)c1 + Cl ⇌ CC(=O)OCNS(=O)(=O)c1cccc(Cl)c1 + ClCl	reverse of the chlorination of the aromatic ring	103.4	102.2
CC(=O)OC(Cl)NS(=O)(=O)c1cccc(F)c1 + Cl ⇌ CC(=O)OCNS(=O)(=O)c1cccc(F)c1 + ClCl	reverse of the chlorination of a saturated carbon	105.5	101.9
CC(=O)OCNS(=O)(=O)c1cccc(F)c1[N+](=O)[O-] + O ⇌ CC(=O)OCNS(=O)(=O)c1cccc(F)c1 + O[N+](=O)[O-]	reverse of the nitration of the aromatic ring with nitric acid	72.7	66.4
CC + O=COCNS(=O)(=O)c1cccc(F)c1 ⇌ CC(=O)OCNS(=O)(=O)c1cccc(F)c1 + C	reverse of the exchange of groups with methane	-56.5	-52.3
O=C(CCl)OCNS(=O)(=O)c1cccc(F)c1 + Cl ⇌ CC(=O)OCNS(=O)(=O)c1cccc(F)c1 + ClCl	reverse of the chlorination of a saturated carbon	88.0	83.6
CC(=O)O + O=S(=O)(NCO)c1cccc(F)c1 ⇌ CC(=O)OCNS(=O)(=O)c1cccc(F)c1 + O	reverse of the hydrolysis of the C(=O)-O bond	-16.1	-6.9
CC(=O)OCNS(=O)(=O)c1ccc(Cl)c(F)c1 + Cl ⇌ CC(=O)OCNS(=O)(=O)c1cccc(F)c1 + ClCl	reverse of the chlorination of the aromatic ring	98.4	97.2
CC(=O)OCNS(=O)(=O)c1cc(F)cc([N+](=O)[O-])c1 + O ⇌ CC(=O)OCNS(=O)(=O)c1cccc(F)c1 + O[N+](=O)[O-]	reverse of the nitration of the aromatic ring with nitric acid	102.1	97.3
CC(=O)OCNS(=O)(=O)c1cc(F)ccc1Cl + Cl ⇌ CC(=O)OCNS(=O)(=O)c1cccc(F)c1 + ClCl	reverse of the chlorination of the aromatic ring	108.3	104.6
CC + CN(C)c1cccc(S(=O)(=O)NCOC=O)c1 ⇌ CC(=O)OCNS(=O)(=O)c1cccc(N(C)C)c1 + C	reverse of the exchange of groups with methane	-44.1	-40.9
CC(=O)OCNS(=O)(=O)c1cc(N(C)C)ccc1[N+](=O)[O-] + O ⇌ CC(=O)OCNS(=O)(=O)c1cccc(N(C)C)c1 + O[N+](=O)[O-]	reverse of the nitration of the aromatic ring with nitric acid	92.2	90.4
CC(=O)O + CN(C)c1cccc(S(=O)(=O)NCO)c1 ⇌ CC(=O)OCNS(=O)(=O)c1cccc(N(C)C)c1 + O	reverse of the hydrolysis of the C(=O)-O bond	-13.0	-3.5
CC(=O)OCNS(=O)(=O)c1cc(Cl)cc(N(C)C)c1 + Cl ⇌ CC(=O)OCNS(=O)(=O)c1cccc(N(C)C)c1 + ClCl	reverse of the chlorination of the aromatic ring	114.3	113.2
CN(C)c1cccc(S(=O)(=O)NCOC(=O)CCl)c1 + Cl ⇌ CC(=O)OCNS(=O)(=O)c1cccc(N(C)C)c1 + ClCl	reverse of the chlorination of a saturated carbon	92.0	86.8
CC(=O)OCNS(=O)(=O)c1ccc(Cl)c(N(C)C)c1 + Cl ⇌ CC(=O)OCNS(=O)(=O)c1cccc(N(C)C)c1 + ClCl	reverse of the chlorination of the aromatic ring	119.0	113.0
CC(=O)OCNS(=O)(=O)c1cccc(N(C)C)c1[N+](=O)[O-] + O ⇌ CC(=O)OCNS(=O)(=O)c1cccc(N(C)C)c1 + O[N+](=O)[O-]	reverse of the nitration of the aromatic ring with nitric acid	70.7	64.2
CC(=O)OC(Cl)NS(=O)(=O)c1cccc(N(C)C)c1 + Cl ⇌ CC(=O)OCNS(=O)(=O)c1cccc(N(C)C)c1 + ClCl	reverse of the chlorination of a saturated carbon	116.7	114.2